Geometry, computed (gas phase, Å, at the energy minimum)

20
C6H9NO4
C 1.9344 3.0454 0.8499
H 1.6607 3.6332 -0.0226
O -1.6651 -2.0779 0.4442
N -0.8608 0.7115 0.7710
H -2.8697 0.2863 0.2205
C -0.8151 -0.0616 -0.4994
H 0.2737 -3.8387 0.1612
C -0.8842 -1.5327 -0.2907
O -0.1011 1.9240 0.5902
O 0.0287 -2.1639 -1.0362
C 1.2248 1.7242 0.8367
C 0.0418 -3.5874 -0.8699
O 1.7167 0.6458 1.0037
H -0.9261 -4.0060 -1.1324
H 1.6349 3.6020 1.7358
H -2.1101 1.7011 -0.6998
C -1.9857 0.7766 -0.1578
H -0.1155 0.2969 -1.2368
H 3.0039 2.8709 0.8702
H 0.8139 -3.9497 -1.5377
SMILES: COC(=O)[C@H]1C[N@]1OC(C)=O

15
C4H7NO2S
H 0.3843 2.4028 -0.0344
C -0.4775 -0.1552 -1.1113
H -1.8935 1.4041 -0.5065
H 0.3978 -1.5669 2.5221
H 1.7201 -2.5199 1.7901
O 0.6906 -1.3938 0.4746
C 0.0344 -0.2459 0.2816
N -0.2556 1.0754 -1.8875
H -2.3322 0.5861 -2.1009
C -1.5777 0.8245 -1.3646
S 0.7079 2.3738 -1.3414
H -0.3996 -1.0618 -1.6925
H 1.8996 -0.7597 2.0390
C 1.2101 -1.5643 1.8000
O -0.1087 0.6006 1.1317
SMILES: COC(=O)[C@H]1C[N@@]1S

24
C10H10ClNO2
N 0.7903 -0.0578 -0.6213
Cl -3.2283 -4.3874 -0.9908
C 0.3861 1.2450 -0.0981
H -1.4816 -3.2863 -2.9386
C -1.3311 -2.7558 -2.0103
H 0.9837 3.4472 3.6007
O 0.7461 2.4268 1.8785
C -2.0683 -3.1052 -0.8874
O 2.5550 1.9432 0.6307
C -1.8884 -2.4394 0.3176
H 1.7074 1.4246 -1.8647
H -2.4693 -2.7248 1.1818
H 2.3527 2.3742 3.1915
H -0.8047 -0.8917 1.3331
H -0.6578 1.3749 0.1532
H 2.1418 3.8997 2.3176
C -0.2137 -1.0469 -0.7229
C -0.4044 -1.7246 -1.9254
H 0.1821 -1.4503 -2.7912
C 0.7440 1.0676 -1.5325
C -0.9588 -1.4112 0.3971
C 1.6222 3.0801 2.8061
H -0.0736 1.1046 -2.2412
C 1.3687 1.8936 0.8166
SMILES: COC(=O)[C@H]1CN1c1ccc(Cl)cc1